**Computed bonds broken and formed (gas phase, 298.15 K, bond dissociation enthalpies in kJ/mol, ±2 kJ/mol)**

COC(=O)c1ccnc(F)c1 + ClCl (chlorine) → COC(=O)c1cc(F)ncc1Cl + Cl (hydrogen chloride); broken C-H in COC(=O)c1ccnc(F)c1 485.0, Cl-Cl in ClCl (chlorine) 242.0; formed C-Cl in COC(=O)c1cc(F)ncc1Cl 391.0, H-Cl in Cl (hydrogen chloride) 431.1; ΔH 727.0 - 822.1 = -95.1 kJ/mol

O=C(CS)SCCF + [H][H] (hydrogen) → CSC(=O)CS + CF (fluoromethane); broken C-C in O=C(CS)SCCF 359.9, H-H in [H][H] (hydrogen) 435.4; formed C-H in CSC(=O)CS 400.8, C-H in CF (fluoromethane) 422.7; ΔH 795.3 - 823.5 = -28.2 kJ/mol

O=C(O)CC(O)C=Cc1ccc([N+](=O)[O-])cc1 + BrBr (bromine) → O=C(O)Br + O=[N+]([O-])c1ccc(C=CC(O)CBr)cc1; broken C-C in O=C(O)CC(O)C=Cc1ccc([N+](=O)[O-])cc1 397.0, Br-Br in BrBr (bromine) 192.5; formed C-Br in O=C(O)Br 287.7, C-Br in O=[N+]([O-])c1ccc(C=CC(O)CBr)cc1 304.0; ΔH 589.5 - 591.7 = -2.2 kJ/mol